Isomers, computed (isolated molecules, 298.15 K, ±0.9 kJ/mol)

C8H13N5:

isomer	enthalpy above the lowest of these (kJ/mol)
c1nc(CN[C@@H]2C[C@@H]3N[C@@H]3C2)n[nH]1	0
c1nc(CN[C@H]2C[C@@H]3N[C@@H]3C2)n[nH]1	2

C5H7NO2:

isomer	enthalpy above the lowest of these (kJ/mol)
O=[N+]([O-])/C=C/C1CC1	0
O=[N+]([O-])/C=C\C1CC1	1